# Enthalpies of isomers (computed, isolated molecules, 298.15 K)

## C12H14ClNS (±0.011 eV)

| isomer | enthalpy above the lowest of these (eV) |
| --- | --- |
| C=C[C@@H](N/C=C/c1ccc(Cl)cc1)SC | 0.000 |
| C=C[C@@H](N/C=C\c1ccc(Cl)cc1)SC | 0.008 |

## C10H14OS (±0.01 eV)

| isomer | enthalpy above the lowest of these (eV) |
| --- | --- |
| OC[C@@H]1CC[C@@H](c2cccs2)C1 | 0.000 |
| OC[C@@H]1CC[C@H](c2cccs2)C1 | 0.032 |

## C12H10ClF3S (±0.03 eV)

| isomer | enthalpy above the lowest of these (eV) |
| --- | --- |
| C=C[C@@H](S/C=C/C(F)(F)F)c1ccc(Cl)cc1 | 0.028 |
| C=C[C@@H](Cl)S/C=C/c1ccc(C(F)(F)F)cc1 | 0.000 |

## C11H11ClO (±0.01 eV)

| isomer | enthalpy above the lowest of these (eV) |
| --- | --- |
| O/C=C\[C@@H]1C[C@H]1c1ccc(Cl)cc1 | 0.000 |
| O/C=C/[C@@H]1C[C@H]1c1ccc(Cl)cc1 | 0.032 |
| O/C=C/[C@@H]1C[C@@H]1c1ccc(Cl)cc1 | 0.034 |
| O/C=C\[C@@H]1C[C@@H]1c1ccc(Cl)cc1 | 0.011 |